Heats of reaction, calculated (isolated molecules, 298.15 K, machine-learned potential, ±0.6 kcal/mol):

reaction                                                                        type                                                ΔH (kcal/mol)  Gibbs energy of reaction (kcal/mol)
CCCc1ccc(C(F)(F)F)cc1 + C -> CCCc1ccc(C)cc1 + FC(F)F                            exchange of groups with methane                     6.0            3.5
CCCc1ccc(C(F)(F)F)cc1 + O[N+](=O)[O-] -> CCCc1ccc(C(F)(F)F)cc1[N+](=O)[O-] + O  nitration of the aromatic ring with nitric acid     -26.6          -24.7
CCCc1ccc(C)cc1 + ClCl -> CCCc1ccc(C)c(Cl)c1 + Cl                                chlorination of the aromatic ring                   -30.6          -29.5
CCCc1ccc(C)cc1 + ClCl -> CCCc1ccc(C)cc1Cl + Cl                                  chlorination of the aromatic ring                   -30.4          -29.6
CCCc1ccc(N)cc1 + O[N+](=O)[O-] -> CCCc1ccc(N)c([N+](=O)[O-])c1 + O              nitration of the aromatic ring with nitric acid     -32.9          -31.1
CCCc1ccc(N)cc1 + ClCl -> Nc1ccc(CCCCl)cc1 + Cl                                  chlorination of a saturated carbon                  -30.0          -29.0
CCCc1cccs1 + ClCl -> CCCc1sccc1Cl + Cl                                          chlorination of the aromatic ring                   -28.8          -28.2
CCCc1cccs1 + ClCl -> CCC(Cl)c1cccs1 + Cl                                        chlorination of a saturated carbon                  -29.8          -29.2
CN(C)CCCC(F)(F)F + ClCl -> CN(CCl)CCCC(F)(F)F + Cl                              chlorination of a saturated carbon                  -34.1          -33.5
CN(C)CCCC(F)(F)F + C -> CCCC(F)(F)F + CN(C)C                                    exchange of groups with methane                     4.1            2.4
CN(C)CCCC(N)=O + C -> CCCC(N)=O + CN(C)C                                        exchange of groups with methane                     6.0            2.8
CN(C)CCCC(N)=O + O -> CN(C)CCCC(=O)O + N                                        hydrolysis of the C(=O)-N bond                      1.5            1.6
CN(C)CCCC=O + C -> CCCC=O + CN(C)C                                              exchange of groups with methane                     4.4            2.7
CN(C)CCCC=O + C#N -> CN(C)CCCC(O)C#N                                            addition of hydrogen cyanide to the carbonyl group  -17.1          -4.6
CN(C)CCCCN + C -> CCCCN + CN(C)C                                                exchange of groups with methane                     3.9            1.9
CN(C)CCCCN + C -> CCCCN(C)C + CN                                                exchange of groups with methane                     4.8            2.3
CN(C)CCCCO + C -> CCCCO + CN(C)C                                                exchange of groups with methane                     7.3            4.8
CN(C)CCCCO + ClCl -> CN(CCl)CCCCO + Cl                                          chlorination of a saturated carbon                  -32.0          -31.4
CN(C)CCCCc1ccccc1 + O[N+](=O)[O-] -> CN(C)CCCCc1ccc([N+](=O)[O-])cc1 + O        nitration of the aromatic ring with nitric acid     -31.2          -29.7
CN(C)CCCCc1ccccc1 + ClCl -> CN(C)CCC(Cl)Cc1ccccc1 + Cl                          chlorination of a saturated carbon                  -31.7          -31.1
CN(C)CCCN(C)C + ClCl -> CN(C)CCC(Cl)N(C)C + Cl                                  chlorination of a saturated carbon                  -37.4          -37.2
CN(C)CCCN(C)C + C -> CCCN(C)C + CN(C)C                                          exchange of groups with methane                     3.9            1.9
CN(C)CCCOO + [H][H] -> CN(C)CCCO + O                                            reduction of the hydroperoxide with hydrogen        -74.3          -76.9
CN(C)CCCOO + C -> CCCOO + CN(C)C                                                exchange of groups with methane                     7.9            5.0